**Computed geometry and vibrations (gas phase, Å, at the energy minimum)**

2-carboxythiophene (O=C(O)c1cccs1), C5H4O2S

12
O=C(O)c1cccs1
C 0.586 0.508 -1.711
H -1.338 -0.455 -1.173
C 1.696 0.924 -1.023
H 2.582 1.388 -1.422
O -0.280 -0.529 2.761
C 0.014 -0.058 0.457
C -0.703 -0.554 1.632
O -1.916 -1.053 1.314
H 0.476 0.605 -2.779
H -2.303 -1.351 2.147
C -0.386 -0.060 -0.855
S 1.571 0.634 0.652

Frequencies (harmonic, cm-1): 77, 171, 173, 375, 456, 465, 555, 596, 644, 717, 734, 768, 774, 873, 880, 933, 1047, 1090, 1105, 1224, 1268, 1378, 1402, 1464, 1566, 1792, 3224, 3239, 3252, 3782
Zero-point energy: 215.5 kJ/mol
Entropy at 298.15 K (vibrations below 60 cm^-1 counted as 60): 349.2 J/(mol K)
Rotational constants (GHz): 3.769, 1.435, 1.039

C=CCC[C@H](CN)[C@H]1CO1, C8H15NO

25
C=CCC[C@H](CN)[C@H]1CO1
C 0.618 -0.047 -0.014
C 0.075 -1.451 -0.022
C 0.271 0.689 -1.307
H -1.363 2.929 -0.513
H 2.499 0.946 0.160
O -1.317 -1.624 0.263
C -1.225 0.960 -1.496
H -0.318 -3.196 1.283
H -1.784 0.027 -1.448
C 2.131 -0.080 0.177
N 2.500 -0.663 1.466
C -0.364 -2.117 1.206
H 2.321 -1.659 1.468
H 3.490 -0.548 1.630
H 0.809 1.642 -1.322
H 2.584 -0.594 -0.681
H 0.426 -2.080 -0.838
H 0.644 0.111 -2.157
H -3.057 0.602 0.525
H -1.372 1.379 -2.495
H -0.316 -1.565 2.135
C -1.761 1.919 -0.479
C -2.659 1.606 0.454
H -3.007 2.339 1.168
H 0.175 0.475 0.837

Frequencies (harmonic, cm-1): 49, 72, 87, 106, 142, 187, 190, 239, 287, 314, 376, 389, 427, 462, 552, 658, 775, 837, 857, 868, 890, 923, 941, 955, 972, 1014, 1022, 1056, 1080, 1101, 1110, 1136, 1158, 1164, 1179, 1221, 1238, 1257, 1286, 1295, 1321, 1333, 1354, 1374, 1393, 1428, 1459, 1463, 1490, 1496, 1514, 1534, 1658, 1694, 2963, 3012, 3036, 3051, 3062, 3078, 3096, 3103, 3111, 3131, 3146, 3208, 3236, 3510, 3594
Zero-point energy: 584.5 kJ/mol
Entropy at 298.15 K (vibrations below 60 cm^-1 counted as 60): 440.2 J/(mol K)
Rotational constants (GHz): 1.728, 0.918, 0.744

C#CCC(=O)N(C)CSC, C7H11NOS

21
C#CCC(=O)N(C)CSC
O -1.064 -1.813 0.613
C 1.119 -1.253 1.382
H -1.005 -0.057 -3.377
H 0.743 1.841 -0.004
H 1.136 1.216 1.603
H 3.698 -0.357 -1.154
H -2.513 -0.131 0.206
N -0.602 0.405 0.750
H 1.116 -2.326 1.554
H -1.767 -1.068 -2.127
C -0.283 -0.915 0.878
C 0.325 1.504 0.944
H -0.106 -0.470 -1.908
C 2.147 -0.903 0.406
S -1.738 1.281 -1.582
H -0.213 2.333 1.403
H 1.320 -0.759 2.333
C -1.869 0.739 0.141
C -1.091 -0.237 -2.308
H -2.318 1.576 0.674
C 2.966 -0.607 -0.426

Frequencies (harmonic, cm-1): 43, 57, 81, 93, 114, 155, 181, 190, 233, 309, 334, 364, 404, 434, 505, 582, 652, 657, 702, 716, 754, 786, 885, 952, 971, 981, 998, 1040, 1138, 1152, 1199, 1251, 1297, 1315, 1341, 1365, 1446, 1457, 1465, 1472, 1486, 1490, 1498, 1534, 1725, 2178, 3046, 3047, 3064, 3070, 3109, 3130, 3137, 3152, 3159, 3175, 3462
Zero-point energy: 445.8 kJ/mol
Entropy at 298.15 K (vibrations below 60 cm^-1 counted as 60): 457.6 J/(mol K)
Rotational constants (GHz): 1.612, 0.786, 0.739

2-carboxyfuran (O=C(O)c1ccco1), C5H4O3

12
O=C(O)c1ccco1
C 0.045 -1.927 0.264
C 0.878 -1.251 1.099
O 0.812 0.081 0.877
H 1.554 -1.563 1.873
H 0.040 3.396 -0.332
H -1.316 -1.072 -1.320
C -0.589 -0.938 -0.540
C -0.383 1.609 -0.598
O -1.168 1.846 -1.482
H -0.096 -2.992 0.230
C -0.089 0.258 -0.126
O 0.312 2.555 0.056

Frequencies (harmonic, cm-1): 83, 180, 192, 418, 505, 562, 607, 648, 702, 771, 776, 859, 900, 904, 942, 1030, 1100, 1143, 1191, 1244, 1269, 1398, 1434, 1524, 1630, 1798, 3266, 3279, 3292, 3778
Zero-point energy: 223.9 kJ/mol
Entropy at 298.15 K (vibrations below 60 cm^-1 counted as 60): 337.9 J/(mol K)
Rotational constants (GHz): 5.282, 1.649, 1.257

C=C([C@@H]1CC[C@@H](C#N)CC1)S(C)(=O)=O, C10H15NO2S

29
C=C([C@@H]1CC[C@@H](C#N)CC1)S(C)(=O)=O
H 0.670 -0.700 2.432
H -1.979 1.801 -2.548
H -0.939 -2.866 1.019
C -0.685 1.179 -1.020
C 1.343 3.051 -1.316
C 0.013 -2.422 1.327
H -1.898 -0.473 0.783
H -1.855 -0.033 -2.283
S -0.287 2.869 -0.655
H -1.092 0.844 1.629
O -0.193 2.997 0.772
H 2.008 2.328 -0.852
C 0.871 -2.188 0.078
O -1.155 3.729 -1.403
C -0.924 -0.099 1.113
N 1.202 -4.120 2.932
H 0.821 -1.017 -1.733
H 0.908 0.527 0.222
H 1.303 2.923 -2.394
H 1.652 4.062 -1.060
H -0.911 -1.288 2.917
C 0.665 -3.379 2.224
C 0.202 -1.182 -0.851
H 1.849 -1.815 0.390
C -0.055 0.140 -0.129
C -0.272 -1.104 2.054
C -1.551 0.968 -2.009
H 1.037 -3.133 -0.439
H -0.748 -1.597 -1.199

Frequencies (harmonic, cm-1): 46, 48, 56, 113, 139, 165, 198, 200, 231, 253, 262, 310, 334, 339, 395, 432, 442, 469, 502, 527, 546, 563, 616, 707, 740, 791, 805, 807, 881, 913, 944, 972, 976, 976, 980, 986, 1057, 1069, 1075, 1116, 1124, 1160, 1167, 1206, 1250, 1271, 1291, 1316, 1334, 1338, 1350, 1357, 1365, 1374, 1375, 1407, 1418, 1438, 1461, 1462, 1489, 1493, 1499, 1507, 1678, 2290, 3010, 3025, 3030, 3033, 3041, 3048, 3061, 3084, 3098, 3101, 3115, 3156, 3165, 3178, 3253
Zero-point energy: 632.8 kJ/mol
Entropy at 298.15 K (vibrations below 60 cm^-1 counted as 60): 495.9 J/(mol K)
Rotational constants (GHz): 1.572, 0.290, 0.278

C[S@](=O)/C=N/OC(=O)CBr, C4H6BrNO3S

16
C[S@](=O)/C=N/OC(=O)CBr
H 0.233 -3.781 -1.455
C 0.718 2.946 1.510
H 0.696 -2.094 -1.839
H 1.389 3.218 2.315
S -1.516 -2.303 -1.001
O -0.296 1.070 0.558
N -0.230 -0.295 0.200
C -1.268 -0.608 -0.457
H -0.300 3.263 1.703
H 0.675 -2.651 -0.135
Br 1.309 3.886 -0.078
O 1.700 0.757 1.615
C 0.216 -2.749 -1.116
C 0.812 1.467 1.260
O -2.061 -2.199 -2.371
H -2.077 0.073 -0.709

Frequencies (harmonic, cm-1): 22, 31, 56, 90, 96, 139, 209, 217, 234, 288, 326, 396, 448, 477, 564, 676, 694, 774, 784, 890, 925, 941, 957, 975, 990, 1106, 1122, 1233, 1269, 1284, 1336, 1449, 1466, 1472, 1639, 1849, 3056, 3126, 3143, 3170, 3172, 3208
Zero-point energy: 276.9 kJ/mol
Entropy at 298.15 K (vibrations below 60 cm^-1 counted as 60): 466.6 J/(mol K)
Rotational constants (GHz): 1.943, 0.264, 0.249